## Computed conformers (isolated molecules, atoms numbered as in the SMILES, hydrogens last, ±0.1 kcal/mol)

### C=CC[C@@H](O)/C=C\C(=O)CC#N

conformer: shape | energy above the lowest (kcal/mol)
1: C1-C2-C3-C4 -106°; C2-C3-C4-O5 62°; C3-C4-O5-H19 -46°; C3-C4-C6-C7 83°; C6-C7-C8-O9 -10° | 0.00
2: C1-C2-C3-C4 119°; C2-C3-C4-O5 176°; C3-C4-O5-H19 -167°; C3-C4-C6-C7 169°; C6-C7-C8-O9 18°; hydrogen bond O5-H···O9 2.00 Å | 0.68
3: C1-C2-C3-C4 122°; C2-C3-C4-O5 63°; C3-C4-O5-H19 -167°; C3-C4-C6-C7 168°; C6-C7-C8-O9 18°; hydrogen bond O5-H···O9 2.02 Å | 1.05
4: C1-C2-C3-C4 -6°; C2-C3-C4-O5 175°; C3-C4-O5-H19 -167°; C3-C4-C6-C7 168°; C6-C7-C8-O9 20°; hydrogen bond O5-H···O9 2.03 Å | 1.40
5: C1-C2-C3-C4 122°; C2-C3-C4-O5 64°; C3-C4-O5-H19 -166°; C3-C4-C6-C7 167°; C6-C7-C8-O9 19°; hydrogen bond O5-H···O9 2.04 Å | 1.72

### C=CC[C@@H](O)/C=C\C(=O)N(C)C

1: C1-C2-C3-C4 120°; C2-C3-C4-O5 175°; C3-C4-O5-H19 -173°; C3-C4-C6-C7 163°; C6-C7-C8-O9 35°; hydrogen bond O5-H···O9 1.93 Å | 0.00
2: C1-C2-C3-C4 119°; C2-C3-C4-O5 176°; C3-C4-O5-H19 -173°; C3-C4-C6-C7 164°; C6-C7-C8-O9 33°; hydrogen bond O5-H···O9 1.92 Å | 0.01
3: C1-C2-C3-C4 -122°; C2-C3-C4-O5 -59°; C3-C4-O5-H19 -172°; C3-C4-C6-C7 162°; C6-C7-C8-O9 34°; hydrogen bond O5-H···O9 1.92 Å | 0.01
4: C1-C2-C3-C4 123°; C2-C3-C4-O5 63°; C3-C4-O5-H19 -173°; C3-C4-C6-C7 163°; C6-C7-C8-O9 33°; hydrogen bond O5-H···O9 1.93 Å | 0.16
5: C1-C2-C3-C4 -4°; C2-C3-C4-O5 174°; C3-C4-O5-H19 -173°; C3-C4-C6-C7 164°; C6-C7-C8-O9 36°; hydrogen bond O5-H···O9 1.92 Å | 0.75